Calculated vibrations (isolated molecules, harmonic):

**C/C(=C\S)N(C)C, C5H11NS**

Frequencies (harmonic, cm-1): 75, 145, 176, 186, 218, 255, 285, 302, 340, 396, 481, 496, 542, 760, 784, 847, 947, 991, 1041, 1067, 1082, 1125, 1174, 1190, 1264, 1325, 1388, 1428, 1446, 1476, 1489, 1496, 1500, 1510, 1515, 1530, 1645, 2673, 2970, 2976, 3043, 3089, 3096, 3109, 3134, 3151, 3157, 3216
Zero-point energy: 403.9 kJ/mol
Entropy at 298.15 K (vibrations below 60 cm^-1 counted as 60): 386.1 J/(mol K)
Rotational constants (GHz): 4.153, 1.217, 0.988

**N[C@@](O)([SiH3])CCc1ccccc1, C9H15NOSi**

Frequencies (harmonic, cm-1): 22, 35, 72, 92, 152, 164, 208, 241, 268, 295, 334, 358, 376, 410, 425, 466, 517, 580, 628, 631, 649, 680, 712, 767, 777, 806, 836, 859, 908, 926, 938, 955, 969, 986, 1003, 1019, 1023, 1050, 1057, 1067, 1106, 1127, 1171, 1196, 1198, 1228, 1238, 1307, 1322, 1338, 1364, 1381, 1399, 1479, 1488, 1504, 1533, 1632, 1654, 1660, 2225, 2261, 2268, 3012, 3040, 3083, 3107, 3166, 3168, 3184, 3193, 3206, 3484, 3581, 3820
Zero-point energy: 582.5 kJ/mol
Entropy at 298.15 K (vibrations below 60 cm^-1 counted as 60): 474.7 J/(mol K)
Rotational constants (GHz): 1.905, 0.354, 0.330

**C[C@@]1(B(O)O)C[C@@H]2CCO[C@@H]2S1, C7H13BO3S**

Frequencies (harmonic, cm-1): 48, 126, 137, 157, 218, 240, 252, 277, 293, 334, 361, 396, 475, 480, 538, 580, 602, 618, 694, 736, 753, 779, 788, 861, 888, 926, 940, 951, 985, 1025, 1033, 1061, 1090, 1097, 1104, 1134, 1154, 1185, 1198, 1240, 1249, 1262, 1308, 1322, 1326, 1337, 1362, 1385, 1393, 1416, 1430, 1488, 1498, 1501, 1508, 1523, 3017, 3030, 3034, 3063, 3070, 3076, 3085, 3111, 3123, 3124, 3132, 3632, 3849
Zero-point energy: 546.7 kJ/mol
Entropy at 298.15 K (vibrations below 60 cm^-1 counted as 60): 432.3 J/(mol K)
Rotational constants (GHz): 1.208, 0.785, 0.671

**C[C@@]1(B(O)O)C[C@H]2CCO[C@H]2S1, C7H13BO3S**

Frequencies (harmonic, cm-1): 48, 58, 75, 168, 192, 233, 241, 263, 312, 331, 391, 407, 436, 473, 506, 574, 606, 635, 698, 710, 724, 751, 793, 857, 895, 940, 946, 961, 986, 1024, 1026, 1049, 1063, 1083, 1092, 1121, 1158, 1173, 1210, 1229, 1238, 1272, 1295, 1321, 1330, 1355, 1368, 1390, 1394, 1413, 1430, 1487, 1493, 1500, 1508, 1525, 3018, 3023, 3027, 3064, 3075, 3091, 3105, 3107, 3110, 3120, 3134, 3737, 3852
Zero-point energy: 545.6 kJ/mol
Entropy at 298.15 K (vibrations below 60 cm^-1 counted as 60): 445.7 J/(mol K)
Rotational constants (GHz): 1.445, 0.607, 0.571

**COC(=O)Nc1cnc(N)cn1, C6H8N4O2**

Frequencies (harmonic, cm-1): 37, 62, 119, 126, 143, 177, 279, 312, 327, 373, 390, 425, 429, 534, 568, 590, 622, 653, 751, 784, 788, 828, 900, 907, 955, 988, 1042, 1091, 1116, 1190, 1208, 1226, 1247, 1301, 1331, 1348, 1429, 1474, 1497, 1512, 1516, 1570, 1606, 1637, 1657, 1796, 3068, 3150, 3171, 3180, 3246, 3574, 3634, 3687
Zero-point energy: 404.2 kJ/mol
Entropy at 298.15 K (vibrations below 60 cm^-1 counted as 60): 436.1 J/(mol K)
Rotational constants (GHz): 3.708, 0.425, 0.383

**CCO[C@@]1(CC)[C@@H](C(=O)OC)OC[C@@H]1C(C)(C)[C@H](F)N(C)C, C16H30FNO4**

Frequencies (harmonic, cm-1): 42, 44, 56, 65, 81, 87, 100, 115, 127, 132, 150, 157, 164, 185, 200, 203, 214, 222, 231, 235, 240, 251, 267, 273, 283, 292, 295, 325, 338, 342, 352, 374, 386, 400, 430, 458, 465, 512, 531, 597, 609, 662, 682, 724, 752, 778, 804, 829, 853, 875, 892, 920, 938, 951, 963, 968, 983, 985, 1008, 1025, 1034, 1055, 1067, 1076, 1092, 1104, 1117, 1121, 1126, 1138, 1155, 1169, 1181, 1185, 1189, 1190, 1213, 1219, 1235, 1238, 1255, 1269, 1283, 1307, 1331, 1332, 1337, 1342, 1363, 1372, 1390, 1397, 1400, 1410, 1420, 1422, 1427, 1433, 1443, 1450, 1477, 1484, 1486, 1490, 1495, 1495, 1498, 1500, 1504, 1505, 1508, 1509, 1514, 1519, 1520, 1526, 1528, 1532, 1538, 1806, 2997, 3008, 3042, 3045, 3048, 3052, 3053, 3056, 3058, 3061, 3062, 3080, 3086, 3087, 3089, 3098, 3104, 3105, 3119, 3120, 3125, 3126, 3126, 3135, 3145, 3148, 3149, 3154, 3173, 3177
Zero-point energy: 1202.1 kJ/mol
Entropy at 298.15 K (vibrations below 60 cm^-1 counted as 60): 693.2 J/(mol K)
Rotational constants (GHz): 0.379, 0.221, 0.194